# Bonds broken and formed, computed (gas phase, 298.15 K, bond dissociation enthalpies in kJ/mol, ±2 kJ/mol)

CCc1ccc(S)cc1 + ClCl → CC(Cl)c1ccc(S)cc1 + Cl; broken C-H in CCc1ccc(S)cc1 363, Cl-Cl in ClCl 242; formed C-Cl in CC(Cl)c1ccc(S)cc1 300, H-Cl in Cl 431; ΔH 605 - 731 = -126 kJ/mol

COc1ccc(N)cc1 + Cl → Nc1ccc(OCCl)cc1 + [H][H]; broken C-H in COc1ccc(N)cc1 405, Cl-H in Cl 431; formed C-Cl in Nc1ccc(OCCl)cc1 345, H-H in [H][H] 435; ΔH 836 - 780 = 56 kJ/mol

Cc1ccc(CO)cc1 + O → Cc1ccc(O)cc1 + CO; broken C-C in Cc1ccc(CO)cc1 416, O-H in O 496; formed C-O in Cc1ccc(O)cc1 465, C-H in CO 402; ΔH 912 - 867 = 45 kJ/mol

Cc1ccc(F)cc1 + ClCl → CCl + Fc1ccc(Cl)cc1; broken C-C in Cc1ccc(F)cc1 434, Cl-Cl in ClCl 242; formed C-Cl in CCl 350, C-Cl in Fc1ccc(Cl)cc1 406; ΔH 676 - 756 = -80 kJ/mol